Geometry, calculated (gas phase, Å, at the energy minimum):

NC[C@@H](COc1ccccc1)c1ccco1, C13H15NO2:

Rotational constants (GHz): 1.210, 0.234, 0.208

31
NC[C@@H](COc1ccccc1)c1ccco1
N 2.5182 1.9591 -1.7186
C 1.2277 1.5896 -1.1478
C 1.2623 0.1320 -0.6895
C -0.0158 -0.2476 0.0407
O -0.0925 0.5512 1.2092
C -1.1766 0.3746 2.0134
C -2.2152 -0.5125 1.7461
C -3.2816 -0.6046 2.6410
C -3.3183 0.1708 3.7893
C -2.2700 1.0532 4.0480
C -1.2055 1.1576 3.1691
C 1.4834 -0.7900 -1.8370
C 2.5057 -1.6057 -2.1979
C 2.1236 -2.2159 -3.4379
C 0.8991 -1.7223 -3.7348
O 0.4881 -0.8499 -2.7736
H 2.6889 1.4335 -2.5669
H 2.5229 2.9369 -1.9725
H 0.3844 1.7129 -1.8384
H 1.0414 2.2189 -0.2799
H 2.1059 0.0095 -0.0085
H -0.8850 -0.0679 -0.5988
H 0.0036 -1.3070 0.3105
H -2.2103 -1.1260 0.8587
H -4.0869 -1.2927 2.4254
H -4.1488 0.0927 4.4754
H -2.2830 1.6635 4.9401
H -0.3850 1.8358 3.3542
H 3.4190 -1.7474 -1.6477
H 2.6848 -2.9216 -4.0234
H 0.2154 -1.8805 -4.5477

NC[C@@H](CS)OC(F)(F)F, C4H8F3NOS:

Rotational constants (GHz): 1.561, 0.695, 0.544

18
NC[C@@H](CS)OC(F)(F)F
N 2.2641 -0.5290 -0.3712
C 1.0927 -0.8365 0.4255
C -0.1911 -0.1437 -0.0016
C -1.3867 -0.4783 0.8735
S -1.9830 -2.1739 0.6558
O 0.0637 1.2814 0.1261
C -0.3462 2.0416 -0.8913
F -1.6565 1.9127 -1.1428
F 0.2849 1.7523 -2.0374
F -0.1027 3.3055 -0.5966
H 2.1364 -0.8325 -1.3273
H 2.4168 0.4703 -0.3950
H 0.9256 -1.9122 0.3972
H 1.2936 -0.5633 1.4634
H -0.4120 -0.3740 -1.0446
H -1.1547 -0.2899 1.9200
H -2.2271 0.1550 0.5984
H -1.0177 -2.7856 1.3480

NC[C@@H](CS)Oc1ccccc1, C9H13NOS:

Rotational constants (GHz): 1.978, 0.364, 0.361

25
NC[C@@H](CS)Oc1ccccc1
N -0.0392 -0.9845 -2.6630
C -0.5063 -1.3869 -1.3395
C 0.6021 -1.2033 -0.3162
C 1.9322 -1.8065 -0.7357
S 1.8446 -3.5805 -1.0714
O 0.8849 0.1887 -0.1417
C 0.0817 0.9348 0.6702
C -1.0118 0.4483 1.3821
C -1.7379 1.3161 2.1978
C -1.3918 2.6538 2.3061
C -0.2980 3.1315 1.5865
C 0.4342 2.2819 0.7745
H -0.7764 -1.1031 -3.3438
H 0.1933 0.0009 -2.6530
H -0.7724 -2.4431 -1.3674
H -1.3863 -0.8334 -0.9982
H 0.3006 -1.6439 0.6363
H 2.3135 -1.2952 -1.6141
H 2.6483 -1.6840 0.0744
H 1.2628 -3.4577 -2.2697
H -1.3120 -0.5853 1.3159
H -2.5825 0.9287 2.7501
H -1.9617 3.3166 2.9403
H -0.0113 4.1709 1.6626
H 1.2897 2.6351 0.2169